# Bond dissociation enthalpies of COc1cc(N)ccn1, calculated (isolated molecules, 298.15 K, ±2 kJ/mol)

bond: radicals formed | bond dissociation enthalpy (kJ/mol)
- C-O: methyl radical, [CH3] + Nc1ccnc([O])c1 | 310.1
- C-O: methoxy radical, C[O] + Nc1c[c]ncc1 | 437.2
- C-N: COc1c[c]ccn1 + amino radical, [NH2] | 445.0
- C-H: [CH2]Oc1cc(N)ccn1 + hydrogen atom, [H] | 411.1
- C-H: COc1[c]c(N)ccn1 + hydrogen atom, [H] | 483.0
- N-H: COc1cc([NH])ccn1 + hydrogen atom, [H] | 404.0
- C-H: COc1cc(N)[c]cn1 + hydrogen atom, [H] | 481.6
- C-H: COc1cc(N)c[c]n1 + hydrogen atom, [H] | 451.5